# Bond lengths and angles of Cc1ccncc1[C@H](CC[C@H]1CCC[C@@H](P(C)C)[C@H](S)C1)[N+](=O)[O-], computed (gas phase, atoms numbered as in the SMILES, hydrogens last)

bond: length (Å)
C1-C2: 1.502
C2:C3: 1.392
C3:C4: 1.388
C4:N5: 1.335
N5:C6: 1.333
C6:C7: 1.394
C7-C8: 1.508
C8-C9: 1.520
C9-C10: 1.526
C10-C11: 1.533
C11-C12: 1.533
C12-C13: 1.535
C13-C14: 1.531
C14-C15: 1.534
C15-P16: 1.866
P16-C17: 1.838
P16-C18: 1.839
C15-C19: 1.536
C19-S20: 1.834
C19-C21: 1.529
C8-N22: 1.514
N22=O23: 1.219
N22-O24: 1.222
C7:C2: 1.399
C21-C11: 1.534

angle: value (degrees)
C1-C2-C3: 120.6
C1-C2-C7: 122.6
C3-C2-C7: 116.9
C2-C3-C4: 119.9
C3-C4-N5: 123.6
C4-N5-C6: 116.5
N5-C6-C7: 124.4
C6-C7-C8: 119.9
C6-C7-C2: 118.7
C8-C7-C2: 121.4
C7-C8-C9: 114.8
C7-C8-N22: 107.6
C9-C8-N22: 110.2
C8-C9-C10: 110.2